Conformers, calculated (isolated molecules, atoms numbered as in the SMILES, hydrogens last, from a machine-learned potential, ±0.1 kcal/mol):

**CC(C)(C)Sc1cnc(CS[C@H]2N[C@@H]3COS[C@]3(C)[C@H]2O)cn1**

| conformer | shape | relative energy (kcal/mol) |
| --- | --- | --- |
| 1 | C1-C2-S5-C6 -68°; C2-S5-C6-C7 -168°; N8-C9-C10-S11 65°; C9-C10-S11-C12 -118°; C10-S11-C12-N13 -49°; hydrogen bond O21-H···N8 1.87 Å | 0.00 |
| 2 | C1-C2-S5-C6 -72°; C2-S5-C6-C7 -156°; N8-C9-C10-S11 98°; C9-C10-S11-C12 -43°; C10-S11-C12-N13 89° | 1.50 |
| 3 | C1-C2-S5-C6 168°; C2-S5-C6-C7 -150°; N8-C9-C10-S11 112°; C9-C10-S11-C12 -50°; C10-S11-C12-N13 174° | 2.46 |
| 4 | C1-C2-S5-C6 62°; C2-S5-C6-C7 -178°; N8-C9-C10-S11 -82°; C9-C10-S11-C12 71°; C10-S11-C12-N13 -79°; hydrogen bond N13-H···N8 2.24 Å; hydrogen bond O21-H···N8 1.99 Å | 3.34 |
| 5 | C1-C2-S5-C6 67°; C2-S5-C6-C7 170°; N8-C9-C10-S11 70°; C9-C10-S11-C12 98°; C10-S11-C12-N13 -32° | 3.97 |

**CC(C)(C)Sc1nncc(SCC(=O)NC2CC2)c1Cl**

| conformer | shape | relative energy (kcal/mol) |
| --- | --- | --- |
| 1 | C1-C2-S5-C6 -67°; C2-S5-C6-N7 7°; C9-C10-S11-C12 -39°; C10-S11-C12-C13 -48°; S11-C12-C13-O14 147° | 0.00 |
| 2 | C1-C2-S5-C6 -64°; C2-S5-C6-N7 3°; C9-C10-S11-C12 -118°; C10-S11-C12-C13 44°; S11-C12-C13-O14 69° | 0.56 |
| 3 | C1-C2-S5-C6 66°; C2-S5-C6-N7 -6°; C9-C10-S11-C12 125°; C10-S11-C12-C13 -40°; S11-C12-C13-O14 139° | 1.60 |
| 4 | C1-C2-S5-C6 -64°; C2-S5-C6-N7 2°; C9-C10-S11-C12 -124°; C10-S11-C12-C13 42°; S11-C12-C13-O14 -140° | 1.61 |
| 5 | C1-C2-S5-C6 180°; C2-S5-C6-N7 83°; C9-C10-S11-C12 -114°; C10-S11-C12-C13 43°; S11-C12-C13-O14 -122° | 4.94 |

**CC(C)(C)c1[nH]c(OC(F)(F)F)cc1F**

| conformer | shape | relative energy (kcal/mol) |
| --- | --- | --- |
| 1 | C1-C2-C5-N6 122°; N6-C7-O8-C9 -100°; C7-O8-C9-F10 58° | 0.00 |
| 2 | C1-C2-C5-N6 0°; N6-C7-O8-C9 180°; C7-O8-C9-F10 -180° | 1.31 |
| 3 | C1-C2-C5-N6 180°; N6-C7-O8-C9 180°; C7-O8-C9-F10 -180° | 1.58 |

**CC(C)(C)c1c(Br)cccc1Oc1cccc(CC(F)(F)F)c1**

| conformer | shape | relative energy (kcal/mol) |
| --- | --- | --- |
| 1 | C1-C2-C5-C6 -63°; C10-C11-O12-C13 81°; C11-O12-C13-C14 -169°; C16-C17-C18-C19 -91°; C17-C18-C19-F20 62° | 0.00 |
| 2 | C1-C2-C5-C6 -63°; C10-C11-O12-C13 -73°; C11-O12-C13-C14 168°; C16-C17-C18-C19 -97°; C17-C18-C19-F20 59° | 0.24 |
| 3 | C1-C2-C5-C6 180°; C10-C11-O12-C13 -78°; C11-O12-C13-C14 -12°; C16-C17-C18-C19 -89°; C17-C18-C19-F20 -179° | 0.50 |
| 4 | C1-C2-C5-C6 178°; C10-C11-O12-C13 -74°; C11-O12-C13-C14 -14°; C16-C17-C18-C19 -88°; C17-C18-C19-F20 -59° | 0.55 |